Calculated enthalpies of homolysis of CS(=O)(=O)CC(=C=O)C(F)(F)F (gas phase, 298.15 K, from a machine-learned potential, ±0.5 kcal/mol):

bond,radicals formed,enthalpy of homolysis (kcal/mol)
C-S,C[S](=O)=O + [CH2]C(=C=O)C(F)(F)F,61.9
C-S,methyl radical ([CH3]) + O=C=C(C[S](=O)=O)C(F)(F)F,72.9
C-H,CS(=O)(=O)[CH]C(=C=O)C(F)(F)F + hydrogen atom ([H]),90.2
C-C,CS(=O)(=O)C[C]=C=O + F[C](F)F,99.0
C-C,[CH2]S(C)(=O)=O + O=C=[C]C(F)(F)F,99.7
C-H,[CH2]S(=O)(=O)CC(=C=O)C(F)(F)F + hydrogen atom ([H]),104.9
C-F,CS(=O)(=O)CC(=C=O)[C](F)F + fluorine atom ([F]),122.1